Enthalpies of isomers (calculated, gas phase, 298.15 K):

C6H9Br (±0.3 kcal/mol):

| isomer | enthalpy above the lowest of these (kcal/mol) |
| --- | --- |
| Br/C=C\CC1CC1 | 14.9 |
| BrC/C=C\C1CC1 | 13.0 |
| C=CC/C=C/CBr | 7.3 |
| CC/C=C/C=C\Br | 2.9 |
| C=C(C)/C=C/CBr | 0.0 |

C13H12O2 (±0.2 kcal/mol):

| isomer | enthalpy above the lowest of these (kcal/mol) |
| --- | --- |
| C#C/C=C\C(=O)Cc1ccc(OC)cc1 | 2.5 |
| C#C/C=C/C(=O)Cc1ccc(OC)cc1 | 0.0 |

C14H19N3O3 (±0.9 kcal/mol):

| isomer | enthalpy above the lowest of these (kcal/mol) |
| --- | --- |
| CC[C@@H]1CCO[C@@]1(OC)C(=O)Nc1cc2c(nn1)CC2 | 50.5 |
| CO[C@@H]1C[C@@H]2CNC[C@@H](C(=O)Oc3cnccn3)C[C@@H]21 | 42.5 |
| NC(=O)[C@@H]1CCCC[C@H]1COc1cnccc1/C=N/O | 30.4 |
| O=C(O[C@@H]1Cc2ncccc2[C@@H](NO)N1)C1CCCC1 | 29.8 |
| CCO[C@@H]1[C@@H]([C@@H](O)C#N)CCC[C@@H]1Oc1ccncn1 | 16.6 |
| CN(CC(N)=O)c1cccc(OCC2CC2)c1C(N)=O | 14.5 |
| CC(=O)[C@@H]1OCCC[C@H]1C(=O)N[C@@H]1CCc2n[nH]cc21 | 14.1 |
| NC(=O)[C@@H]1CCCCO[C@@H]1C(=O)CNc1ccccn1 | 0.0 |

C13H16O2 (±0.2 kcal/mol):

| isomer | enthalpy above the lowest of these (kcal/mol) |
| --- | --- |
| C=CO[C@@H](/C=C\C1CCC1)c1ccco1 | 2.0 |
| C=CO[C@@H](/C=C/C1CCC1)c1ccco1 | 0.0 |

C7H15N (±0.4 kcal/mol):

| isomer | enthalpy above the lowest of these (kcal/mol) |
| --- | --- |
| CC(C)/C=C/N(C)C | 14.8 |
| C=C[C@@H](C)CCCN | 10.8 |
| C=CC(C)(C)CCN | 9.5 |
| C/C=N/CC(C)(C)C | 1.0 |
| C[C@@H]1CCCCCN1 | 0.0 |

C11H8F3NO2 (±0.3 kcal/mol):

| isomer | enthalpy above the lowest of these (kcal/mol) |
| --- | --- |
| O=C1NC(=O)[C@@H](C(F)F)[C@H]1c1ccc(F)cc1 | 3.4 |
| O=C1NC(=O)[C@@H](C(F)F)[C@@H]1c1ccc(F)cc1 | 0.0 |

C11H15FN2O2 (±0.3 kcal/mol):

| isomer | enthalpy above the lowest of these (kcal/mol) |
| --- | --- |
| C#C[C@@]1(F)CC[C@@H]2NC[C@H]([N+](=O)[O-])C[C@@H]2C1 | 3.6 |
| C#C[C@@]1(F)CC[C@@H]2NC[C@@H]([N+](=O)[O-])C[C@@H]2C1 | 1.0 |
| C#C[C@@]1(F)CC[C@@H]2NC[C@H]([N+](=O)[O-])C[C@H]2C1 | 0.0 |
| C#C[C@@]1(F)CC[C@@H]2NC[C@@H]([N+](=O)[O-])C[C@H]2C1 | 0.0 |

C14H24O2 (±0.3 kcal/mol):

| isomer | enthalpy above the lowest of these (kcal/mol) |
| --- | --- |
| C1CC[C@@H]2CCOCC[C@@]23CCC[C@H]3OC1 | 2.1 |
| C1CC[C@@H]2CCOCC[C@]23CCC[C@H]3OC1 | 2.0 |
| C1CC[C@@H]2CCOCC[C@]23CCC[C@@H]3OC1 | 1.3 |
| C1CC[C@@H]2CCOCC[C@@]23CCC[C@@H]3OC1 | 0.0 |